## Computed heats of reaction (isolated molecules, 298.15 K, from a machine-learned potential, ±0.03 eV)

| reaction | ΔH (eV) |
| --- | --- |
| Cc1ccc2nc(C=O)[nH]c2c1 + chlorine, ClCl ⇌ Cc1ccc2nc(C=O)[nH]c2c1Cl + hydrogen chloride, Cl | -1.291 |
| Cc1ccc2nc(C=O)[nH]c2c1 + nitric acid, O[N+](=O)[O-] ⇌ Cc1ccc2nc(C=O)[nH]c2c1[N+](=O)[O-] + water, O | -1.274 |
| Cc1ccc2nc(C=O)[nH]c2c1 + methane, C ⇌ formaldehyde, C=O + Cc1ccc2nc(C)[nH]c2c1 | 0.485 |
| Cc1ccc2nc(C=O)[nH]c2c1 + water, O ⇌ Cc1ccc2nc(C(O)O)[nH]c2c1 | -0.198 |